Isomers of C9H9Br (computed, isolated molecules, 298.15 K, machine-learned potential, ±0.2 kcal/mol)

isomer: enthalpy above the lowest of these (kcal/mol)
Cc1ccc(/C=C\Br)cc1: 1.2
Cc1ccc(/C=C/Br)cc1: 0.0